## Reaction energies (computed, gas phase, 298.15 K, from a machine-learned potential, ±4 kJ/mol)

reaction: type, heat of reaction (kJ/mol)
O=C(O)c1ccc2sc([N+](=O)[O-])nc2c1 + methane (C) → Cc1ccc2sc([N+](=O)[O-])nc2c1 + formic acid (O=CO): exchange of groups with methane, 37
O=C(O)c1ccc2sc([N+](=O)[O-])nc2c1 + nitric acid (O[N+](=O)[O-]) → O=C(O)c1cc([N+](=O)[O-])c2sc([N+](=O)[O-])nc2c1 + water (O): nitration of the aromatic ring with nitric acid, -116